**Computed bond dissociation enthalpies (isolated molecules, 298.15 K, machine-learned potential, ±1.9 kJ/mol)**

C#CCC=CN=[N+]=[N-]

bond  radicals formed               bond dissociation enthalpy (kJ/mol)
C-H   [C]#CCC=CN=[N+]=[N-] + [H]    558.7
C-H   C#CC[C]=CN=[N+]=[N-] + [H]    470.8
C-H   C#CCC=[C]N=[N+]=[N-] + [H]    456.5
C-C   [C]#C + [CH2]C=CN=[N+]=[N-]   447.0
C-C   C#C[CH2] + [CH]=CN=[N+]=[N-]  381.5
C-N   [CH]=CCC#C + [N]=[N+]=[N-]    364.0
C-H   C#C[CH]C=CN=[N+]=[N-] + [H]   318.1

C=C(C)C=CN=[N+]=[N-]

bond  radicals formed                 bond dissociation enthalpy (kJ/mol)
C-C   C=[C]C + [CH]=CN=[N+]=[N-]      483.5
C-H   [CH]=C(C)C=CN=[N+]=[N-] + [H]   472.5
C-H   C=C(C)C=[C]N=[N+]=[N-] + [H]    453.1
C-H   C=C(C)[C]=CN=[N+]=[N-] + [H]    447.0
C-H   [CH2]C(=C)C=CN=[N+]=[N-] + [H]  380.9
C-C   C=[C]C=CN=[N+]=[N-] + [CH3]     376.3
C-N   [CH]=CC(=C)C + [N]=[N+]=[N-]    362.7

C=CC=CN=[N+]=[N-]

bond  radicals formed             bond dissociation enthalpy (kJ/mol)
C-C   [CH]=C + [CH]=CN=[N+]=[N-]  493.4
C-H   [CH]=CC=CN=[N+]=[N-] + [H]  467.8
C-H   C=CC=[C]N=[N+]=[N-] + [H]   455.5
C-H   C=C[C]=CN=[N+]=[N-] + [H]   442.7
C-H   C=[C]C=CN=[N+]=[N-] + [H]   413.6
C-N   [CH]=CC=C + [N]=[N+]=[N-]   365.3

C=CCC=CN=[N+]=[N-]

bond  radicals formed               bond dissociation enthalpy (kJ/mol)
C-H   C=CC[C]=CN=[N+]=[N-] + [H]    466.5
C-H   [CH]=CCC=CN=[N+]=[N-] + [H]   465.3
C-H   C=CCC=[C]N=[N+]=[N-] + [H]    454.5
C-H   C=[C]CC=CN=[N+]=[N-] + [H]    452.4
C-C   [CH2]C=C + [CH]=CN=[N+]=[N-]  368.6
C-N   [CH]=CCC=C + [N]=[N+]=[N-]    362.4
C-C   [CH]=C + [CH2]C=CN=[N+]=[N-]  346.4
C-H   C=C[CH]C=CN=[N+]=[N-] + [H]   307.8